Isomers, computed (gas phase, 298.15 K, ±1.7 kJ/mol)

**C6H11NO**

isomer: enthalpy above the lowest of these (kJ/mol)
- C/C=N/CCC(C)=O: 0
- CCC/N=C/C(C)=O: 10
- CC(C)/C=N/CC=O: 37
- O/C=N/CC1CCC1: 60
- C=C[C@H](N)O/C=C\C: 95
- C=CN[C@H](C=C)CO: 99
- C=C(C)CO/C=C\N: 102
- C=CO[C@H](C=C)CN: 118
- C=CC/C=N/COC: 128
- C=CCO/C=C/CN: 131
- N/C=C\OCC1CC1: 141
- CN(C)/C=C/[C@H]1CO1: 166

**C7H7NOS**

- C=C(C(N)=O)c1cccs1: 0
- O/N=C\Sc1ccccc1: 153

**C17H35BrN4S**

- C=C[C@]1(C[C@@H](NN)C(C)(C)CC(C)C)CCS[C@]1(Br)N(C)CN: 0
- C=C[C@]1(C[C@H](NN)C(C)(C)CC(C)C)CCS[C@]1(Br)N(C)CN: 1
- C=C[C@]1(C[C@@H](NN)C(C)(C)CC(C)C)CCS[C@@]1(Br)N(C)CN: 8
- C=C[C@]1(C[C@H](NN)C(C)(C)CC(C)C)CCS[C@@]1(Br)N(C)CN: 30

**C6H12N2O3**

- NC(=O)CC[C@H](CO)C(N)=O: 0
- CC(=O)N[C@H](CCN)C(=O)O: 18
- CC(=O)NCOC(=O)CCN: 55
- CC(=O)NCOCNC(C)=O: 58
- CC(=O)NCC(=O)OCCN: 70
- COCN(C)C(=O)CC(N)=O: 97
- CC(=O)CN[C@H](CN)C(=O)O: 105
- N[C@H](C(=O)O)[C@@H]1NCCCO1: 114
- N[C@H](O)[C@@H]1COCN[C@H]1C=O: 200
- CC(=O)OC/C(=N\O)N(C)C: 292
- CC(C)CC(=O)NC[N+](=O)[O-]: 324
- N[C@H]1CCC[C@@H](O[N+](=O)[O-])C1: 468

**C13H18Si**

- C[Si](C)(C)CC=C=Cc1ccccc1: 0
- Cc1ccc(C2=C[C@H]2[Si](C)(C)C)cc1: 76

**C13H26N4O2S2**

- CO[C@]12CSCC[C@@]1(N(C)CNN)C[C@H](NC(C)=O)SC2: 0
- CO[C@]12CSCC[C@@]1(N(C)CNN)C[C@@H](NC(C)=O)SC2: 13
- CO[C@]12CSCC[C@]1(N(C)CNN)C[C@H](NC(C)=O)SC2: 16
- CO[C@]12CSCC[C@]1(N(C)CNN)C[C@@H](NC(C)=O)SC2: 18